**Reaction energies, computed (isolated molecules, 298.15 K, machine-learned potential, ±0.8 kcal/mol)**

reaction	type	ΔH (kcal/mol)
N#Cc1ccc(N2CCN=N2)cc1 + O[N+](=O)[O-] -> N#Cc1ccc(N2CCN=N2)cc1[N+](=O)[O-] + O	nitration of the aromatic ring with nitric acid	-23.8
N#Cc1ccc(N2CCN=N2)cc1 + O -> NC(=O)c1ccc(N2CCN=N2)cc1	addition of water to the C≡N bond	-17.5
N#Cc1ccc(N2CCN=N2)cc1 + ClCl -> N#Cc1ccc(N2CCN=N2)cc1Cl + Cl	chlorination of the aromatic ring	-27.4
N#Cc1ccc(N2CCN=N2)cc1 + ClCl -> N#Cc1ccc(N2CC(Cl)N=N2)cc1 + Cl	chlorination of a saturated carbon	-27.7